Acidities (computed, gas phase, 298.15 K, machine-learned potential, ±2 kJ/mol)

COC(=O)c1cccc(CC#N)c1:

ion formed,atom,deprotonation enthalpy (kJ/mol)
COC(=O)c1cccc([CH-]C#N)c1,C,1447

COC(=O)c1cccc(CN)c1:

ion formed,atom,deprotonation enthalpy (kJ/mol)
COC(=O)c1cccc(C[NH-])c1,N,1618

COC(=O)c1cccc(CO)c1:

ion formed,atom,deprotonation enthalpy (kJ/mol)
COC(=O)c1cccc(C[O-])c1,O,1528